# Geometry and vibrations, calculated (gas phase, Å, at the energy minimum)

## COCO[C@H]1CC[C@]2(Cl)[C@H](CCN2C#N)[C@H]1/C=N\O, C12H18ClN3O3

Harmonic vibrations (cm^-1): 30, 50, 55, 65, 91, 98, 110, 117, 133, 152, 164, 193, 208, 224, 232, 293, 310, 342, 388, 390, 397, 424, 440, 450, 504, 532, 533, 552, 574, 616, 646, 648, 662, 755, 795, 853, 858, 877, 909, 918, 937, 958, 964, 997, 1012, 1032, 1056, 1083, 1100, 1119, 1132, 1143, 1148, 1161, 1184, 1193, 1209, 1224, 1238, 1245, 1255, 1264, 1275, 1291, 1300, 1325, 1335, 1345, 1355, 1364, 1372, 1389, 1391, 1396, 1408, 1413, 1441, 1476, 1485, 1488, 1500, 1503, 1515, 1521, 1530, 1705, 2282, 3006, 3014, 3023, 3034, 3063, 3066, 3067, 3081, 3088, 3094, 3095, 3116, 3116, 3121, 3149, 3154, 3194, 3843
Zero-point energy: 8.305 eV
Entropy at 298.15 K (vibrations below 60 cm^-1 counted as 60): 589.3 J/(mol K)
Rotational constants (GHz): 0.383, 0.328, 0.218

37
COCO[C@H]1CC[C@]2(Cl)[C@H](CCN2C#N)[C@H]1/C=N\O
C -0.3251 1.4665 -2.2470
H 1.9094 2.5632 -3.8674
O -3.0013 0.1240 1.8985
H -4.2456 -1.3528 1.1484
H 0.6736 1.9001 1.7802
C 0.7705 -0.2309 -0.7777
C 1.3940 -0.5036 0.5827
C 1.8039 -0.8050 -1.7419
Cl 2.8658 0.5882 0.8234
H 0.9278 -0.3878 2.6810
C -3.2694 -1.2408 1.6274
C -0.7175 1.4706 0.2234
O 1.6224 2.1854 -3.0335
H 1.1407 1.8822 -0.7761
H -2.5056 -1.6746 0.9800
C 0.4361 -0.2422 1.7200
H -3.0016 1.9402 1.0682
H -0.1156 -0.8727 -0.8000
H -0.3718 -0.9708 1.6370
C 0.2919 1.2110 -0.9054
N 2.8851 -3.1135 2.2867
C 2.4183 -2.5101 1.4107
C 2.3402 -2.0365 -0.9853
N 1.8412 -1.8497 0.4016
H -1.0260 2.5217 0.1900
H -0.8831 1.3261 2.3635
H -1.3722 1.2415 -2.3991
O -1.8603 0.6616 -0.0697
H -3.2735 -1.7594 2.5806
H 1.9449 -2.9736 -1.3707
H 1.3678 -1.0756 -2.7001
H 3.4282 -2.0793 -0.9918
C -0.1221 1.1760 1.6002
N 0.2625 1.9302 -3.2811
C -2.9798 0.8996 0.7403
H -3.8508 0.6739 0.1198
H 2.5970 -0.0829 -1.9167

## COCO[C@H]1CC[C@]2(Cl)[C@H](CCN2C#N)[C@@H]1/C=N\O, C12H18ClN3O3

Harmonic vibrations (cm^-1): 31, 49, 58, 72, 78, 98, 112, 125, 131, 160, 172, 189, 207, 225, 252, 286, 318, 328, 355, 384, 389, 414, 439, 457, 499, 506, 538, 552, 578, 584, 620, 660, 695, 756, 790, 846, 872, 874, 904, 915, 941, 984, 987, 1001, 1010, 1023, 1053, 1084, 1104, 1128, 1135, 1138, 1165, 1179, 1196, 1200, 1213, 1218, 1235, 1244, 1245, 1269, 1288, 1303, 1307, 1320, 1321, 1342, 1365, 1376, 1379, 1388, 1389, 1396, 1406, 1419, 1447, 1483, 1486, 1491, 1499, 1502, 1517, 1528, 1536, 1702, 2281, 2950, 2999, 3003, 3039, 3042, 3057, 3061, 3067, 3068, 3090, 3098, 3113, 3118, 3120, 3146, 3152, 3186, 3844
Zero-point energy: 8.300 eV
Entropy at 298.15 K (vibrations below 60 cm^-1 counted as 60): 588.7 J/(mol K)
Rotational constants (GHz): 0.483, 0.270, 0.240

37
COCO[C@H]1CC[C@]2(Cl)[C@H](CCN2C#N)[C@@H]1/C=N\O
C -0.8070 -1.5037 1.7570
H 1.1077 0.4119 -1.0953
C -3.6704 -0.5201 1.7945
Cl -2.2253 -2.2076 -0.4553
H -3.9431 0.5511 -0.6009
O 2.0207 1.8987 0.4673
H -0.5453 -0.7163 2.4652
H -0.4257 0.8504 0.6068
N -4.5040 -0.9183 2.4988
C 0.4646 -2.1286 1.1791
H 3.5281 2.5295 -0.8139
H 2.1681 -1.6419 -0.0417
C 0.5200 -0.4363 -0.7465
H 1.0793 -2.5206 1.9880
H 0.2004 -2.9654 0.5323
N -2.6981 -0.0299 1.0189
C -0.7629 0.1374 -0.1516
H -3.2136 1.8820 0.3160
H 2.3689 3.7530 -0.2533
N 0.3152 -1.0033 -3.1472
H -1.4800 1.8249 -1.3267
C -1.5944 -0.8581 0.6425
C -1.8045 0.8351 -1.0178
C 2.9422 2.8802 0.0412
H 3.2889 0.3261 0.0719
C 1.3008 -1.1290 0.3901
H 3.3493 0.9880 1.7368
O 0.3679 0.3968 -3.2844
H 0.3562 0.5009 -4.2382
H -2.0159 0.2488 -1.9090
C 0.3595 -1.3561 -1.9211
O 1.7706 -0.1863 1.3558
H 0.3122 -2.4285 -1.7854
H 3.6270 3.1550 0.8485
C -3.0398 0.8910 -0.0965
H -1.4089 -2.2492 2.2748
C 2.6914 0.7381 0.8993